Reaction enthalpies from bond strengths, computed (isolated molecules, 298.15 K, bond dissociation enthalpies in kJ/mol, machine-learned potential, ±2 kJ/mol)

O=C1CC([N+](=O)[O-])CCN1F + ammonia, N -> NF + O=C1CC([N+](=O)[O-])CCN1: ΔH 1 kJ/mol
  broken: F-N in O=C1CC([N+](=O)[O-])CCN1F 301, N-H in ammonia, N 449
  formed: F-N in NF 292, N-H in O=C1CC([N+](=O)[O-])CCN1 457

O=C1CC(c2ccccc2)CCN1CO + ammonia, N -> hydroxylamine, NO + CN1CCC(c2ccccc2)CC1=O: ΔH 180 kJ/mol
  broken: O-C in O=C1CC(c2ccccc2)CCN1CO 388, N-H in ammonia, N 449
  formed: O-N in hydroxylamine, NO 266, C-H in CN1CCC(c2ccccc2)CC1=O 391